## Isomers (calculated, gas phase, 298.15 K)

### C12H19N3O2SSi (±3 kJ/mol)

isomer	ΔH relative to the lowest isomer listed (kJ/mol)
C[Si](C)(C)c1nc(/C=N/O)c2c(n1)SC[C@@H]2CCO	44.9
C[Si](C)(CCC(=O)N1C[C@@H]2SCC[C@@H]21)c1nnco1	0.0

### C5H10N2O (±0.8 kJ/mol)

isomer	ΔH relative to the lowest isomer listed (kJ/mol)
COC/N=C\C=C/N	33.9
COC/N=C/C=C/N	18.0
COC/N=C\C=C\N	27.3
COC/N=C/C=C\N	0.0

### C12H19F3N2O (±1.2 kJ/mol)

isomer	ΔH relative to the lowest isomer listed (kJ/mol)
CCO[C@@](C)(CC(F)(F)F)[C@H]1CCN[C@H](C#N)C1	8.2
CCO[C@@](C)(CC(F)(F)F)[C@@H]1CCN[C@@H](C#N)C1	0.0
CCO[C@@](C)(CC(F)(F)F)[C@@H]1CCN[C@H](C#N)C1	8.6
CCO[C@@](C)(CC(F)(F)F)[C@H]1CCN[C@@H](C#N)C1	12.5

### C10H18 (±0.8 kJ/mol)

isomer	ΔH relative to the lowest isomer listed (kJ/mol)
C[C@H]1CC[C@H](C2CC2)CC1	0.0
C[C@H]1CC[C@@H](C2CC2)CC1	6.2

### C14H17N5O (±4 kJ/mol)

isomer	ΔH relative to the lowest isomer listed (kJ/mol)
C#CCOCC(C)(C)c1c(CN)nnc2cnncc12	486.0
OCc1cncnc1NC[C@@H]1CCCc2ncncc21	0.0
C(=C\[C@@H]1CCCC[C@H]1Oc1ccncn1)/c1cn[nH]n1	124.0
CC(C)(C)[C@@H]1C[C@@H](C#Cn2cncn2)Nc2ncoc21	285.5
Cc1cc(NC(=O)Nc2ccccc2)c(N)cc1NN	11.0

### C19H30O4 (±1.4 kJ/mol)

isomer	ΔH relative to the lowest isomer listed (kJ/mol)
COC(=O)[C@@]1(C(C)=O)CCOC[C@@H]1/C=C\C1CCCCCCC1	8.7
COC(=O)[C@@]1(C(C)=O)CCOC[C@H]1/C=C\C1CCCCCCC1	0.0
COC(=O)[C@@]1(C(C)=O)CCOC[C@H]1/C=C/C1CCCCCCC1	6.6
COC(=O)[C@@]1(C(C)=O)CCOC[C@@H]1/C=C/C1CCCCCCC1	1.2

### C7H14N2S (±0.8 kJ/mol)

isomer	ΔH relative to the lowest isomer listed (kJ/mol)
C1C[C@@H]2CCS[C@H]2NCN1	5.0
C1C[C@@H]2CCS[C@@H]2NCN1	0.0

### C14H24N4O4Si (±1.4 kJ/mol)

isomer	ΔH relative to the lowest isomer listed (kJ/mol)
C/C(=C/c1nc([N+](=O)[O-])nc(CCO)c1CO)[Si](C)(C)CCN	0.0
C/C(=C\c1nc([N+](=O)[O-])nc(CCO)c1CO)[Si](C)(C)CCN	17.0